Computed bonds broken and formed (gas phase, 298.15 K, bond dissociation enthalpies in kJ/mol, ±2 kJ/mol):

COC(=O)c1nc([N+](=O)[O-])co1 + hydrogen fluoride, F -> O=[N+]([O-])c1coc(F)n1 + methyl formate, COC=O; broken C-C in COC(=O)c1nc([N+](=O)[O-])co1 458.1, F-H in hydrogen fluoride, F 570.3; formed C-F in O=[N+]([O-])c1coc(F)n1 550.2, C-H in methyl formate, COC=O 415.9; ΔH 1028.4 - 966.1 = 62.3 kJ/mol